Geometry (computed, gas phase, Å, at the energy minimum)

27
C9H15N3
H 2.3312 -0.9078 0.3326
H 1.0030 2.8248 -0.3728
C -0.0092 -2.2371 -0.5294
H -1.1016 0.6054 -0.4156
H -0.9872 4.2761 0.0422
H -2.0159 3.1150 -0.8152
H -0.5773 2.5861 1.8392
H 1.4351 -3.5116 0.3777
C 0.0561 2.4208 -0.7365
C -1.1880 2.2329 1.0069
C -1.1400 3.2223 -0.1780
C 1.5830 -0.3195 -0.2054
C -0.3976 1.2284 0.1389
H -2.1616 1.9258 1.3818
H 1.5617 -1.7152 -1.8558
H 0.1215 2.2779 -1.8139
N -1.3169 -2.2544 -0.5109
H -0.5926 -4.8057 1.2928
C 0.6614 0.3702 0.7973
N -1.7154 -3.3368 0.2580
H 2.1330 0.4335 -0.7736
N 0.4738 -3.2773 0.2116
H 0.1841 -0.6290 -1.8336
C -0.6315 -3.9267 0.6747
C 0.8425 -1.2202 -1.2005
H 0.1789 -0.3773 1.4340
H 1.2693 0.9994 1.4536
SMILES: c1nnc(CCCC2CCC2)[nH]1

29
C12H12N2O2S
H 1.3824 2.4505 -2.7893
C 1.3909 1.3679 -2.7821
H 1.4887 2.5179 -0.4574
S -0.7010 -1.6191 3.0973
H 1.3435 1.2068 -4.9210
C -0.8626 -0.1968 2.0098
O -0.4021 -2.7473 2.2689
H -2.5945 -0.9351 4.3220
C -0.9882 1.8517 0.3709
H 1.4726 -1.2421 -0.6273
O 0.1829 -1.2474 4.1592
H -3.0338 1.9632 1.0341
H -3.0217 -2.0093 2.9535
C 0.2001 1.1358 0.5314
N 0.2600 0.0978 1.3685
H 1.3693 -1.2684 -4.9115
C 1.4485 -0.7076 -1.5684
H 1.4404 -2.4875 -2.7571
C -2.3207 -1.8209 3.7594
H -1.0469 2.6891 -0.3085
C 1.4264 -1.4069 -2.7682
C 1.3868 -0.7218 -3.9796
N -2.0386 0.4030 1.9464
C 1.4365 1.4480 -0.2586
H 2.2995 1.1620 0.3410
C 1.3706 0.6671 -3.9849
C -2.0853 1.4483 1.1067
C 1.4319 0.6884 -1.5678
H -2.2357 -2.6871 4.4126
SMILES: CS(=O)(=O)c1nccc(Cc2ccccc2)n1